Calculated positions (nm) and forces (kJ/mol/nm, ±9), distorted molecules. Atoms in the order of the SMILES, hydrogens last

C=CC[C@@](O)(CC(F)F)OC

Energy above the relaxed shape: 463.3 kJ/mol

23
positions, forces
C -0.1258 0.0981 0.2543 5329 3086 3690
C -0.0352 0.1339 0.1617 580 29 1099
C -0.0614 0.0943 0.0241 13138 7063 -977
C 0.0694 0.0020 -0.0435 -3168 2261 12043
O 0.1812 0.0784 -0.0195 1994 -1484 -939
C 0.0691 -0.1372 0.0385 1233 407 -6759
C -0.0449 -0.2267 0.0025 -1573 517 2153
F -0.0276 -0.3487 0.0586 -75 16 353
F -0.1680 -0.1720 0.0606 1893 -1002 -1044
O 0.0409 -0.0235 -0.1573 -1724 -2823 -11602
C 0.0201 0.0765 -0.2568 401 4670 3033
H -0.2036 0.0425 0.2270 -3218 -1899 -463
H -0.0889 0.1243 0.3669 -1636 -909 -2546
H 0.0667 0.1813 0.1924 -2073 -738 -840
H -0.1374 0.0556 -0.0043 -9251 -4591 -2657
H -0.0368 0.1953 -0.0541 -1043 -2366 2308
H 0.2490 0.0173 -0.0604 -187 1388 749
H 0.1605 -0.1839 -0.0087 -719 -103 525
H 0.0898 -0.1249 0.1335 388 581 4670
H -0.0640 -0.2475 -0.0999 -179 519 -841
H -0.0810 0.1267 -0.2522 898 -939 211
H 0.0967 0.1657 -0.2389 -1478 -1647 14
H 0.0401 0.0570 -0.3549 476 -2036 -2178

Bond to hydrogen, length, relaxed length, force on H away from its neighbour:
C1–H12 0.0994 0.1082 3706
C1–H13 0.1214 0.1080 -3056
C2–H14 0.1165 0.1084 -2335
C3–H15 0.0899 0.1088 10637
C3–H16 0.1301 0.1091 -3422
O5–H17 0.1000 0.0961 -1281
C6–H18 0.1130 0.1091 -758
C6–H19 0.0980 0.1088 4682
C7–H20 0.1062 0.1085 741
C11–H21 0.1130 0.1090 -1212
C11–H22 0.1189 0.1089 -2185
C11–H23 0.1020 0.1087 2577

COCCC(=O)O/N=C/c1ccc([N+](=O)[O-])cc1

Energy above the relaxed shape: 56.3 kJ/mol

30
positions, forces
C -0.6062 -0.1542 -0.2830 27 -9 18
O -0.5053 -0.0594 -0.2561 29 94 -17
C -0.4018 -0.1151 -0.1785 95 -204 104
C -0.2996 -0.0061 -0.1559 -923 1053 -918
C -0.1847 -0.0450 -0.0796 1637 -7760 3688
O -0.1704 -0.1651 -0.0286 -863 4936 -2253
O -0.0919 0.0460 -0.0619 483 1937 -430
N 0.0211 0.0073 0.0120 -18 -413 133
C 0.1010 0.1065 0.0209 -115 109 -109
C 0.2274 0.0914 0.0932 15 -64 34
C 0.3123 0.2016 0.1035 -20 36 -22
C 0.4330 0.1917 0.1714 0 -4 8
C 0.4664 0.0699 0.2281 1 42 -11
N 0.5939 0.0585 0.3003 0 -63 16
O 0.6216 -0.0502 0.3488 -7 25 -9
O 0.6641 0.1581 0.3073 11 29 -4
C 0.3841 -0.0416 0.2195 -4 -35 -4
C 0.2641 -0.0305 0.1515 -19 24 -9
H -0.5662 -0.2395 -0.3386 1 0 2
H -0.6514 -0.1908 -0.1904 -2 -3 2
H -0.6820 -0.1047 -0.3429 5 6 2
H -0.4407 -0.1517 -0.0829 38 5 -6
H -0.3563 -0.2003 -0.2301 7 36 39
H -0.2626 0.0316 -0.2513 -191 123 -145
H -0.3449 0.0785 -0.1043 -181 132 -122
H 0.0771 0.2025 -0.0244 4 -8 9
H 0.2838 0.2956 0.0583 10 -11 6
H 0.5002 0.2755 0.1808 -5 -11 -1
H 0.4150 -0.1342 0.2654 -10 14 -6
H 0.1977 -0.1152 0.1428 -4 -17 5

Bond to hydrogen, length, relaxed length, force on H away from its neighbour:
C1–H19 0.1094 0.1094 -1
C1–H20 0.1093 0.1093 4
C1–H21 0.1086 0.1086 -2
C3–H22 0.1095 0.1095 -20
C3–H23 0.1095 0.1095 -43
C4–H24 0.1090 0.1090 105
C4–H25 0.1090 0.1090 120
C9–H26 0.1088 0.1088 -12
C11–H27 0.1081 0.1081 -15
C12–H28 0.1078 0.1078 -12
C17–H29 0.1079 0.1079 -17
C18–H30 0.1080 0.1080 15

C#C[C@@H]1CC[C@@H](C2CCC2)C1=O

Energy above the relaxed shape: 40.7 kJ/mol

26
positions, forces
C 0.2216 -0.1995 0.3665 1872 -1206 1318
C 0.1367 -0.1488 0.3003 -2051 1024 -1047
C 0.0263 -0.0861 0.2220 650 -2341 384
C -0.0657 -0.1889 0.1432 1036 642 1635
C -0.1211 -0.1040 0.0341 -48 -581 -1848
C -0.0024 -0.0206 -0.0181 775 -1501 1517
C -0.0366 0.1014 -0.0930 -17 1039 -1063
C -0.1077 0.0891 -0.2335 527 -49 954
C -0.0231 0.2105 -0.2786 -561 165 -1087
C 0.0743 0.1835 -0.1659 1332 -782 684
C 0.0807 -0.0011 0.1132 62 3162 -1150
O 0.1642 0.0878 0.1267 -646 -1326 -86
H 0.3001 -0.2484 0.4243 -747 517 -555
H -0.0364 -0.0275 0.2883 -33 290 11
H -0.1376 -0.2295 0.2119 -471 -205 131
H -0.0040 -0.2710 0.1093 147 -85 -316
H -0.1985 -0.0386 0.0690 -410 434 348
H -0.1665 -0.1666 -0.0454 208 403 306
H 0.0664 -0.0860 -0.0741 -335 12 -352
H -0.0957 0.1687 -0.0312 -56 95 176
H -0.2160 0.0941 -0.2330 -96 104 -150
H -0.0752 -0.0032 -0.2802 28 -116 -239
H 0.0143 0.2064 -0.3833 -219 229 716
H -0.0793 0.3038 -0.2615 271 -286 -187
H 0.1217 0.2664 -0.1110 -344 -244 -257
H 0.1584 0.1144 -0.1962 -876 604 159

Bond to hydrogen, length, relaxed length, force on H away from its neighbour:
C1–H13 0.1091 0.1061 -1064
C3–H14 0.1084 0.1096 183
C4–H15 0.1074 0.1087 477
C4–H16 0.1082 0.1091 247
C5–H17 0.1072 0.1094 674
C5–H18 0.1109 0.1089 -532
C6–H19 0.1102 0.1099 -37
C7–H20 0.1088 0.1094 189
C8–H21 0.1084 0.1088 100
C8–H22 0.1084 0.1091 210
C9–H23 0.1113 0.1087 -756
C9–H24 0.1103 0.1090 -409
C10–H25 0.1102 0.1087 -460
C10–H26 0.1130 0.1090 -1064

C[S@@](=O)C[C@H](N=O)c1ccc(Cl)cc1

Energy above the relaxed shape: 38.6 kJ/mol

24
positions, forces
C -0.1022 0.1002 -0.2048 1321 132 612
S -0.1305 0.2316 -0.0838 436 207 -1348
O -0.2382 0.1844 0.0032 -709 -308 909
C 0.0247 0.2191 0.0051 -70 -965 1232
C 0.0147 0.1166 0.1220 678 318 -1980
N 0.1240 0.1323 0.2196 -1819 -2389 1972
O 0.2097 0.2081 0.1973 2035 2163 -1125
C 0.0206 -0.0275 0.0767 995 221 -241
C 0.1393 -0.0786 0.0182 -1055 -743 436
C 0.1436 -0.2126 -0.0238 537 1578 178
C 0.0323 -0.2916 -0.0124 -625 -131 -75
Cl 0.0326 -0.4521 -0.0717 142 -472 -135
C -0.0839 -0.2415 0.0412 -1817 196 984
C -0.0899 -0.1087 0.0900 2053 -2029 -1477
H -0.0807 0.0049 -0.1554 -272 226 -97
H -0.0153 0.1290 -0.2649 -176 3 -7
H -0.1892 0.0973 -0.2649 -811 -149 -531
H 0.0434 0.3145 0.0500 27 684 155
H 0.1082 0.1972 -0.0595 106 -116 -371
H -0.0757 0.1315 0.1762 -675 185 479
H 0.2280 -0.0184 0.0104 151 189 -63
H 0.2338 -0.2492 -0.0668 435 -365 -229
H -0.1758 -0.3058 0.0517 1183 669 -245
H -0.1773 -0.0730 0.1285 -2071 895 965

Bond to hydrogen, length, relaxed length, force on H away from its neighbour:
C1–H15 0.1095 0.1085 -294
C1–H16 0.1095 0.1089 -135
C1–H17 0.1058 0.1087 973
C4–H18 0.1071 0.1090 679
C4–H19 0.1078 0.1089 328
C5–H20 0.1065 0.1093 843
C9–H21 0.1075 0.1082 235
C10–H22 0.1064 0.1080 587
C13–H23 0.1127 0.1080 -1370
C14–H24 0.1020 0.1081 2453

COC(=O)C(=O)NC(C)=O

Energy above the relaxed shape: 277.4 kJ/mol

17
positions, forces
C 0.2461 -0.2271 0.1223 6048 947 -2411
O 0.1790 -0.1021 0.1101 -524 -647 -1127
C 0.0669 -0.1115 0.0380 -256 -1401 -2336
O 0.0170 -0.2172 -0.0107 1477 3150 1881
C 0.0117 0.0339 -0.0046 4448 1535 4478
O 0.0743 0.1394 0.0355 -2206 -3252 -1929
N -0.1054 0.0153 -0.0532 -3327 2976 -1225
C -0.2077 0.1263 -0.0964 2188 -6515 -2013
C -0.1623 0.2564 -0.0859 1237 860 4063
O -0.2958 0.0783 -0.1608 -1141 629 480
H 0.2754 -0.2953 0.0186 -868 2575 2561
H 0.1938 -0.2871 0.1775 -3285 -3401 2815
H 0.3453 -0.2105 0.1920 -2206 15 -2175
H -0.1309 -0.0795 -0.0689 -440 -701 -276
H -0.2406 0.3095 -0.1158 -2798 2823 -1414
H -0.0714 0.2799 -0.1303 1426 39 -820
H -0.1499 0.2711 0.0236 228 369 -552

Bond to hydrogen, length, relaxed length, force on H away from its neighbour:
C1–H11 0.1275 0.1086 -3659
C1–H12 0.0969 0.1085 5485
C1–H13 0.1224 0.1082 -3025
N7–H14 0.0994 0.1012 825
C9–H15 0.0992 0.1084 4145
C9–H16 0.1039 0.1088 1607
C9–H17 0.1112 0.1088 -469

CS(=O)(=O)OCC(=O)O

Energy above the relaxed shape: 692.6 kJ/mol

15
positions, forces
C 0.0635 0.1866 0.0514 2056 16628 -807
S 0.1328 0.0576 0.0578 4851 -14572 9952
O 0.0501 -0.0200 0.1707 2445 2711 -3465
O 0.2766 0.0580 0.0892 -2589 1028 -1749
O 0.1073 -0.0299 -0.0616 -1280 -1837 -3342
C 0.0010 -0.1448 -0.0664 8193 -512 4541
C -0.1247 -0.0965 -0.0715 -9154 7450 2980
O -0.1741 0.0285 -0.0563 3178 -5785 -1561
O -0.2092 -0.1972 -0.0572 -4584 490 -739
H 0.0696 0.2685 0.1384 563 -2586 -1043
H -0.0276 0.1973 0.0293 -6984 -630 -1745
H 0.1091 0.2749 -0.0345 -616 -2726 1765
H 0.0322 -0.1960 -0.1483 720 -1206 -2572
H 0.0371 -0.2240 0.0279 -1669 2599 -2254
H -0.3188 -0.1601 -0.0580 4870 -1052 40

Bond to hydrogen, length, relaxed length, force on H away from its neighbour:
C1–H10 0.1196 0.1088 -2500
C1–H11 0.0944 0.1084 7081
C1–H12 0.1314 0.1085 -3200
C6–H13 0.1015 0.1088 2905
C6–H14 0.1283 0.1087 -3730
O9–H15 0.1157 0.0965 -4950

COc1ccc(CSCN(C)C)cc1

Energy above the relaxed shape: 1043.4 kJ/mol

31
positions, forces
C 0.0070 0.0173 -0.4858 -1546 2596 8731
O -0.0790 -0.1123 -0.3950 2557 1992 -6902
C -0.0907 -0.0726 -0.2801 -1520 -16 10749
C -0.0628 0.0417 -0.2004 1665 2057 -2077
C -0.0921 0.0589 -0.0643 -918 -3809 985
C -0.1541 -0.0606 0.0023 3654 4534 -4236
C -0.1760 -0.0443 0.1323 -3148 -656 9214
S -0.0622 -0.1377 0.2592 -173 262 -927
C 0.1069 -0.0685 0.1967 -6296 -5777 -3157
N 0.1106 0.0554 0.2140 234 10478 4088
C 0.1053 0.0946 0.3505 4572 4860 4247
C 0.2229 0.1233 0.1569 -3530 -12149 -7236
C -0.1678 -0.1803 -0.0628 -3069 832 6495
C -0.1460 -0.1805 -0.1844 1453 -108 -12601
H -0.0662 0.1088 -0.4690 1439 -2060 -956
H 0.0127 -0.0358 -0.5664 566 -2261 -4765
H 0.1012 0.0359 -0.4145 -1901 -694 -2024
H -0.0045 0.1302 -0.2395 -771 -924 -149
H -0.0539 0.1459 -0.0045 -750 -947 -734
H -0.2769 -0.0821 0.1810 1464 58 -1334
H -0.1794 0.0530 0.1783 497 726 -622
H 0.1610 -0.1322 0.2481 3594 -3124 1779
H 0.0769 -0.0789 0.0944 1255 -1334 -1147
H 0.0247 0.0807 0.4152 -1488 -1159 207
H 0.2091 0.0794 0.4243 -2186 -909 -2042
H 0.1251 0.2232 0.3871 -907 -2827 -2221
H 0.2249 0.2104 0.1690 -455 12507 1545
H 0.3074 0.0840 0.1934 3435 -1732 790
H 0.1985 0.0913 0.0323 1595 1212 3118
H -0.2417 -0.2433 -0.0162 513 -994 162
H -0.1836 -0.2528 -0.2587 166 -633 1019

Bond to hydrogen, length, relaxed length, force on H away from its neighbour:
C1–H15 0.1184 0.1092 -2618
C1–H16 0.0967 0.1085 5247
C1–H17 0.1196 0.1091 -2812
C4–H18 0.1130 0.1078 -1070
C5–H19 0.1123 0.1082 -1380
C7–H20 0.1182 0.1090 -1817
C7–H21 0.1077 0.1088 375
C9–H22 0.0981 0.1102 4942
C9–H23 0.1071 0.1090 873
C11–H24 0.1043 0.1088 1433
C11–H25 0.1283 0.1100 -2836
C11–H26 0.1352 0.1089 -3424
C12–H27 0.0880 0.1089 12587
C12–H28 0.1001 0.1101 3868
C12–H29 0.1309 0.1088 -3561
C13–H30 0.1077 0.1083 300
C14–H31 0.1103 0.1081 -328

CC(=O)C/C=C/OCC(=O)O

Energy above the relaxed shape: 26.3 kJ/mol

21
positions, forces
C 0.1299 -0.2258 0.0744 -1522 1093 -308
C 0.1308 -0.1875 -0.0746 295 -99 1171
O 0.2337 -0.1784 -0.1367 487 -24 -260
C 0.0001 -0.1547 -0.1391 -1095 530 1229
C -0.0499 -0.0186 -0.0922 -779 -2054 507
C -0.1592 -0.0073 -0.0164 297 224 -224
O -0.2078 0.1058 0.0406 -107 682 -143
C -0.1311 0.2252 0.0227 -1152 -1348 713
C -0.0086 0.2183 0.1066 2082 1074 -256
O 0.0257 0.1400 0.1897 -617 -426 251
O 0.0748 0.3211 0.0691 -1397 -89 -571
H 0.0790 -0.1429 0.1335 550 -998 -683
H 0.2293 -0.2393 0.1100 683 -130 168
H 0.0708 -0.3173 0.0869 109 170 76
H 0.0139 -0.1519 -0.2428 284 -113 -1501
H -0.0738 -0.2309 -0.1144 -72 -43 24
H 0.0142 0.0599 -0.1131 984 1525 -333
H -0.2227 -0.0918 0.0058 2 6 66
H -0.1059 0.2421 -0.0799 219 70 -601
H -0.1939 0.3066 0.0572 -29 83 51
H 0.1502 0.3185 0.1260 780 -133 623

Bond to hydrogen, length, relaxed length, force on H away from its neighbour:
C1–H12 0.1138 0.1090 -1327
C1–H13 0.1064 0.1086 710
C1–H14 0.1096 0.1091 -192
C4–H15 0.1047 0.1089 1522
C4–H16 0.1090 0.1091 84
C5–H17 0.1035 0.1082 1834
C6–H18 0.1080 0.1081 8
C8–H19 0.1070 0.1092 639
C8–H20 0.1084 0.1088 95
O11–H21 0.0945 0.0966 1001